Computed positions (bohr), relaxed molecules. Atoms in the order of the SMILES, hydrogens last

Positions:
C1 -0.146 7.290 -0.997
C2 1.215 5.629 0.316
C3 1.541 2.910 -0.391
C4 0.431 1.150 1.610
C5 1.030 -1.653 1.181
C6 -0.235 -3.239 3.157
C7 0.991 -4.573 4.905
C8 0.280 -2.524 -1.456
O9 -2.299 -1.981 -1.854
C10 -3.100 -2.791 -4.259
H11 -0.345 9.228 -0.385
H12 -1.097 6.744 -2.724
H13 2.130 6.235 2.049
H14 3.557 2.496 -0.613
H15 0.638 2.569 -2.212
H16 -1.613 1.404 1.667
H17 1.154 1.678 3.469
H18 3.075 -1.924 1.336
H19 -2.284 -3.248 3.119
H20 -0.011 -5.677 6.301
H21 3.035 -4.591 4.985
H22 0.611 -4.563 -1.641
H23 1.430 -1.569 -2.892
H24 -2.853 -4.833 -4.478
H25 -2.042 -1.833 -5.756
H26 -5.092 -2.329 -4.437

SMILES: C=CCC[C@@H](C=C)COC

---

Positions:
C1 4.199 -1.225 -2.252
S2 1.551 -1.458 -4.260
O3 1.198 0.927 -5.501
O4 1.783 -3.729 -5.724
C5 -1.042 -1.930 -2.159
C6 -3.355 -2.823 -3.644
O7 -5.473 -2.058 -2.137
C8 -4.810 -0.206 -0.493
O9 -6.262 0.704 0.966
C10 -2.023 0.452 -0.868
C11 -0.675 1.255 1.491
C12 0.693 3.503 1.533
C13 2.016 4.218 3.691
C14 1.979 2.688 5.823
C15 0.603 0.445 5.799
C16 -0.718 -0.264 3.645
H17 5.799 -0.876 -3.493
H18 4.440 -3.003 -1.255
H19 3.932 0.342 -0.950
H20 -0.459 -3.351 -0.783
H21 -3.471 -1.909 -5.487
H22 -3.429 -4.856 -3.877
H23 -1.984 1.985 -2.255
H24 0.721 4.693 -0.130
H25 3.068 5.969 3.702
H26 2.999 3.243 7.502
H27 0.545 -0.739 7.462
H28 -1.815 -1.992 3.656

SMILES: CS(=O)(=O)[C@@H]1COC(=O)[C@H]1c1ccccc1